Distorted molecules: calculated positions (Å), relaxed positions (Å), forces (kJ/mol/Å, ±0.9) and work on the way back, half of force times distance (kJ/mol); atoms in the order of the SMILES, hydrogens last

CO/N=C\C=C\Br:

atom x y z x0 y0 z0 Fx Fy Fz work
C1 -1.173 -2.120 1.172 -1.173 -2.120 1.172 1.7 -1.8 1.6 0.0
O2 -0.707 -1.044 0.372 -0.707 -1.044 0.372 -0.3 1.7 -2.1 0.0
N3 0.341 -0.428 1.044 0.341 -0.428 1.044 20.3 3.3 25.7 0.0
C4 0.811 0.569 0.386 0.811 0.569 0.386 -139.0 -48.4 -134.6 0.0
C5 0.255 0.988 -0.964 0.352 1.049 -0.907 822.0 578.8 403.8 69.0
C6 0.940 2.105 -1.472 0.940 2.105 -1.472 -213.5 -243.9 18.9 0.0
Br7 0.414 2.789 -3.136 0.414 2.789 -3.136 7.2 19.6 -15.4 0.0
H8 -0.378 -2.846 1.337 -0.378 -2.846 1.337 -0.7 0.7 0.2 0.0
H9 -1.542 -1.755 2.129 -1.542 -1.755 2.129 0.2 -0.2 -0.3 0.0
H10 -1.982 -2.575 0.609 -1.982 -2.575 0.609 -0.9 0.3 -0.9 0.0
H11 1.631 1.075 0.879 1.631 1.075 0.879 -6.6 13.0 -26.5 0.0
H12 -0.464 0.534 -1.389 -0.464 0.534 -1.389 -480.9 -299.2 -288.6 0.0
H13 1.760 2.646 -1.023 1.760 2.646 -1.023 -9.5 -23.9 18.4 0.0

Sum of the work: 69.0 kJ/mol. Energy above the relaxed shape: 64.7 kJ/mol

CC(=O)C[C@@H](N)CCN:

atom x y z x0 y0 z0 Fx Fy Fz work
C1 -1.304 1.685 -2.855 -1.327 1.690 -2.876 -122.6 5.7 -217.5 3.7
C2 -1.241 0.737 -1.739 -1.217 0.723 -1.724 126.0 -94.2 152.0 3.3
O3 -2.194 0.328 -1.108 -2.195 0.354 -1.111 -12.5 27.5 -43.2 0.4
C4 0.193 0.268 -1.378 0.178 0.245 -1.393 -110.8 -44.8 -71.8 1.9
C5 0.281 -0.568 -0.127 0.295 -0.583 -0.124 103.7 15.3 54.7 0.7
N6 1.654 -1.175 -0.094 1.636 -1.170 -0.094 -58.6 4.3 -49.9 0.5
C7 0.047 0.303 1.122 0.083 0.286 1.111 191.0 -34.9 5.0 3.7
C8 -0.116 -0.464 2.415 -0.153 -0.486 2.401 -242.8 -96.3 -22.2 5.7
N9 1.033 -1.254 2.817 1.033 -1.250 2.806 -17.7 -12.4 -15.4 0.1
H10 -0.820 1.260 -3.773 -0.797 1.308 -3.748 -12.2 37.8 88.1 1.9
H11 -2.354 1.869 -3.138 -2.371 1.864 -3.117 31.1 -9.9 21.6 0.0
H12 -0.874 2.649 -2.644 -0.854 2.633 -2.600 46.1 18.9 24.6 0.9
H13 0.834 1.132 -1.312 0.852 1.105 -1.342 38.1 25.6 -9.2 0.1
H14 0.510 -0.349 -2.243 0.523 -0.340 -2.253 9.5 37.8 25.6 0.1
H15 -0.489 -1.320 -0.145 -0.501 -1.338 -0.139 -43.4 -38.0 -6.6 0.6
H16 1.769 -1.663 0.790 1.746 -1.677 0.778 -7.0 -8.9 -21.1 0.3
H17 1.759 -1.845 -0.878 1.741 -1.835 -0.850 -15.4 53.5 82.2 1.6
H18 -0.793 0.943 0.970 -0.788 0.920 0.947 -67.0 30.8 -6.2 -0.5
H19 0.935 0.946 1.265 0.955 0.940 1.224 -21.0 -1.2 -34.1 0.5
H20 -0.984 -1.178 2.232 -0.967 -1.197 2.242 93.3 57.8 34.5 0.4
H21 -0.494 0.221 3.191 -0.486 0.214 3.174 27.8 -3.3 -5.4 0.2
H22 0.808 -1.798 3.644 0.833 -1.791 3.636 12.3 16.1 -12.3 0.3
H23 1.770 -0.618 3.048 1.781 -0.613 3.049 52.2 12.6 26.8 0.3

Sum of the work: 26.6 kJ/mol. Energy above the relaxed shape: 26.9 kJ/mol

CS(=O)(=O)[C@@H]1C=C(C(N)=O)C1:

atom x y z x0 y0 z0 Fx Fy Fz work
C1 -2.517 -1.051 -1.648 -2.493 -1.045 -1.675 66.6 3.3 -137.3 2.7
S2 -1.487 0.363 -1.388 -1.468 0.354 -1.345 151.5 -117.9 73.8 3.6
O3 -0.314 0.281 -2.234 -0.331 0.289 -2.215 -102.8 12.6 27.0 1.2
O4 -2.310 1.516 -1.338 -2.294 1.527 -1.330 -58.0 93.4 -41.2 -0.1
C5 -0.933 0.094 0.287 -0.920 0.070 0.323 21.4 -71.1 61.1 2.1
C6 0.120 1.065 0.730 0.136 1.060 0.754 109.4 1.1 38.3 1.3
C7 1.088 0.105 0.876 1.078 0.112 0.886 -148.3 74.7 -15.9 0.9
C8 2.491 0.067 1.293 2.496 0.079 1.306 57.2 148.7 16.6 1.1
N9 3.118 1.312 1.334 3.120 1.289 1.356 47.6 -242.5 89.9 3.8
O10 3.040 -0.958 1.624 3.033 -0.968 1.613 12.8 -36.1 3.4 0.1
C11 0.166 -1.031 0.499 0.176 -1.031 0.493 -18.2 -11.7 18.4 -0.1
H12 -3.318 -1.040 -0.943 -3.332 -1.045 -0.985 -55.8 9.4 31.1 -0.3
H13 -1.921 -1.963 -1.562 -1.902 -1.952 -1.587 -6.4 21.5 -4.1 0.1
H14 -2.858 -0.919 -2.696 -2.845 -0.922 -2.697 -3.8 -25.7 66.4 0.0
H15 -1.792 -0.015 0.966 -1.806 -0.011 0.952 5.9 17.8 -39.6 0.3
H16 0.073 2.145 0.923 0.094 2.129 0.896 5.0 -53.1 -22.0 0.8
H17 2.722 2.065 0.868 2.725 2.074 0.874 -57.5 130.7 -82.5 0.3
H18 4.110 1.297 1.526 4.110 1.285 1.525 -33.3 11.7 -12.2 -0.1
H19 -0.065 -1.753 1.319 -0.034 -1.748 1.282 16.8 55.4 -69.9 1.7
H20 0.473 -1.532 -0.414 0.457 -1.545 -0.424 -10.4 -22.5 -1.3 0.2

Sum of the work: 19.5 kJ/mol. Energy above the relaxed shape: 19.7 kJ/mol

CS(=O)(=O)/N=C/C=C/c1ccc([N+](=O)[O-])cc1:

atom x y z x0 y0 z0 Fx Fy Fz work
C1 1.558 -0.554 -5.460 1.558 -0.554 -5.460 126.0 134.7 -323.6 0.0
S2 2.231 0.489 -4.217 2.231 0.489 -4.217 19.7 22.4 -28.1 0.0
O3 3.650 0.344 -4.206 3.650 0.344 -4.206 -6.8 -1.4 4.7 0.0
O4 1.649 1.792 -4.344 1.649 1.792 -4.344 -0.5 -4.1 4.5 0.0
N5 1.659 -0.299 -2.848 1.659 -0.299 -2.848 -1.5 -7.1 -7.1 0.0
C6 1.057 0.450 -1.999 1.057 0.450 -1.999 -1.3 1.9 1.0 0.0
C7 0.572 -0.094 -0.750 0.572 -0.094 -0.750 1.4 -5.7 -1.6 0.0
C8 -0.056 0.698 0.136 -0.056 0.698 0.136 -1.3 4.0 2.9 0.0
C9 -0.592 0.300 1.436 -0.592 0.300 1.436 1.1 0.2 -2.4 0.0
C10 -0.513 -1.015 1.915 -0.513 -1.015 1.915 -1.6 1.3 3.6 0.0
C11 -1.028 -1.347 3.156 -1.028 -1.347 3.156 0.5 -1.6 -2.8 0.0
C12 -1.626 -0.352 3.918 -1.626 -0.352 3.918 0.3 3.2 1.3 0.0
N13 -2.170 -0.700 5.237 -2.170 -0.700 5.237 -0.7 1.6 -1.9 0.0
O14 -2.072 -1.863 5.597 -2.072 -1.863 5.597 0.3 -3.4 1.3 0.0
O15 -2.686 0.195 5.889 -2.686 0.195 5.889 -0.1 0.9 0.1 0.0
C16 -1.724 0.957 3.480 -1.724 0.957 3.480 2.0 0.1 -4.5 0.0
C17 -1.202 1.274 2.233 -1.202 1.274 2.233 -2.3 -1.6 4.6 0.0
H18 2.029 -0.047 -6.692 1.920 -0.164 -6.408 -148.3 -158.9 394.5 73.4
H19 0.475 -0.505 -5.414 0.475 -0.505 -5.414 1.1 9.6 -23.0 0.0
H20 1.919 -1.564 -5.294 1.919 -1.564 -5.294 11.0 2.8 -22.5 0.0
H21 0.896 1.512 -2.195 0.896 1.512 -2.195 0.0 0.8 -0.6 0.0
H22 0.746 -1.148 -0.576 0.746 -1.148 -0.576 -0.2 2.4 -0.5 0.0
H23 -0.181 1.745 -0.120 -0.181 1.745 -0.120 0.2 -1.0 -0.1 0.0
H24 -0.046 -1.785 1.320 -0.046 -1.785 1.320 0.9 -1.4 -1.2 0.0
H25 -0.975 -2.353 3.541 -0.975 -2.353 3.541 0.2 -0.6 0.5 0.0
H26 -2.195 1.698 4.104 -2.195 1.698 4.104 -0.8 0.6 0.9 0.0
H27 -1.268 2.290 1.871 -1.268 2.290 1.871 0.4 0.5 -0.3 0.0

Sum of the work: 73.4 kJ/mol. Energy above the relaxed shape: 98.8 kJ/mol

O=C(Cc1ccco1)/N=C\CO:

atom x y z x0 y0 z0 Fx Fy Fz work
O1 -2.486 0.804 -0.518 -2.486 0.804 -0.518 2.2 0.6 0.1 0.0
C2 -1.375 0.998 -0.071 -1.375 0.998 -0.071 0.5 -2.3 4.4 0.0
C3 -1.026 0.790 1.388 -1.026 0.790 1.388 5.9 61.2 21.6 0.0
C4 0.217 -0.006 1.549 0.217 -0.006 1.549 -96.1 109.6 5.5 0.0
C5 1.451 0.262 2.043 1.451 0.262 2.043 -18.3 5.7 -2.1 0.0
C6 2.224 -0.931 1.867 2.224 -0.931 1.867 -83.2 -19.6 -33.7 0.0
C7 1.400 -1.828 1.276 1.400 -1.828 1.276 -175.6 35.2 -46.5 0.0
O8 0.045 -1.230 1.049 0.169 -1.284 1.070 394.2 -191.4 61.3 30.3
N9 -0.336 1.543 -0.833 -0.336 1.543 -0.833 -0.4 2.9 1.4 0.0
C10 0.062 0.952 -1.888 0.062 0.952 -1.888 0.2 -1.2 -2.7 0.0
C11 -0.487 -0.360 -2.396 -0.487 -0.360 -2.396 1.6 -2.8 3.0 0.0
O12 -1.667 -0.120 -3.137 -1.667 -0.120 -3.137 -2.6 1.0 -0.5 0.0
H13 -1.876 0.309 1.866 -1.876 0.309 1.866 3.1 -3.2 1.1 0.0
H14 -0.871 1.769 1.841 -0.871 1.769 1.841 -9.7 5.6 -2.5 0.0
H15 1.770 1.194 2.473 1.770 1.194 2.473 -3.4 1.0 -1.1 0.0
H16 3.249 -1.097 2.147 3.249 -1.097 2.147 -0.5 -6.3 -2.5 0.0
H17 1.521 -2.847 0.958 1.521 -2.847 0.958 -19.1 2.9 -4.7 0.0
H18 0.805 1.468 -2.490 0.805 1.468 -2.490 0.6 -0.4 0.1 0.0
H19 -0.663 -1.038 -1.556 -0.663 -1.038 -1.556 -0.3 2.1 -1.9 0.0
H20 0.224 -0.824 -3.075 0.224 -0.824 -3.075 -0.6 -0.4 0.1 0.0
H21 -2.304 0.247 -2.510 -2.304 0.247 -2.510 1.3 -0.5 -0.6 0.0

Sum of the work: 30.3 kJ/mol. Energy above the relaxed shape: 33.5 kJ/mol

FC(F)(F)C/N=C\[SiH3]:

atom x y z x0 y0 z0 Fx Fy Fz work
F1 -0.093 -2.590 -1.005 -0.094 -2.632 -1.066 13.6 -142.9 13.0 2.6
C2 -0.692 -1.433 -1.009 -0.663 -1.430 -1.047 103.5 108.3 -42.8 2.5
F3 -1.784 -1.480 -1.707 -1.834 -1.524 -1.685 -188.1 -65.5 -52.1 5.6
F4 0.103 -0.626 -1.721 0.115 -0.604 -1.762 79.1 81.9 -13.1 1.6
C5 -0.905 -0.896 0.350 -0.873 -0.904 0.354 176.7 -178.4 144.4 3.8
N6 0.381 -0.824 1.049 0.389 -0.848 1.066 98.4 91.7 36.1 -0.4
C7 1.062 0.297 1.076 1.050 0.247 1.057 -151.8 -216.5 -59.7 6.9
Si8 0.798 1.918 0.240 0.737 1.929 0.239 30.5 176.1 18.1 0.0
H9 -1.540 -1.560 0.917 -1.536 -1.600 0.862 -15.1 -32.1 -0.4 0.6
H10 -1.324 0.021 0.343 -1.376 0.060 0.253 -164.2 284.7 -57.3 12.4
H11 1.981 0.191 1.597 1.996 0.191 1.603 84.5 -8.0 60.1 0.8
H12 1.785 2.088 -0.920 1.727 2.076 -0.843 -61.1 -10.4 77.6 4.8
H13 -0.591 2.068 -0.188 -0.623 2.083 -0.301 -14.4 -1.7 -28.1 1.8
H14 0.985 3.018 1.337 0.985 2.953 1.270 8.4 -87.0 -95.6 6.0

Sum of the work: 49.1 kJ/mol. Energy above the relaxed shape: 49.0 kJ/mol